Bond strengths of O=C1CCCC1S, computed (gas phase, 298.15 K, from a machine-learned potential, ±1.8 kJ/mol)

| bond | radicals formed | bond dissociation enthalpy (kJ/mol) |
| --- | --- | --- |
| C-H | O=C1C[CH]CC1S + hydrogen atom, [H] | 413.1 |
| C-H | O=C1CC[CH]C1S + hydrogen atom, [H] | 410.5 |
| C-H | O=C1[CH]CCC1S + hydrogen atom, [H] | 384.0 |
| S-H | O=C1CCCC1[S] + hydrogen atom, [H] | 367.9 |
| C-H | O=C1CCC[C]1S + hydrogen atom, [H] | 333.1 |
| C-S | O=C1[CH]CCC1 + sulfanyl radical, [SH] | 277.6 |